Proton affinities (calculated, isolated molecules, 298.15 K, ±2 kJ/mol)

C=Cc1ccc2nc(C=C)[nH]c2c1:

ion formed	atom	proton affinity (kJ/mol)
C=Cc1ccc2[nH+]c(C=C)[nH]c2c1	N	968.3

C=Cc1ccc2nc(CN)[nH]c2c1:

ion formed	atom	proton affinity (kJ/mol)
C=Cc1ccc2[nH+]c(CN)[nH]c2c1	N	981.9
C=Cc1ccc2nc(C[NH3+])[nH]c2c1	N	929.0

C=Cc1ccc2nc(F)[nH]c2c1:

ion formed	atom	proton affinity (kJ/mol)
C=Cc1ccc2[nH+]c(F)[nH]c2c1	N	914.8